Computed positions (pm) and forces (nN, ±0.014), distorted molecules. Atoms in the order of the SMILES, hydrogens last

# NC(=O)C[C@H](CO)CC=O

Energy above the relaxed shape: 827 zJ

atom  x (pm)  y (pm)  z (pm)  Fx (nN)  Fy (nN)  Fz (nN)
N1    27.5    -214.1  184.4   -15.206  -2.063   1.868
C2    -36.1   -104.3  130.4   -5.433   3.931    3.077
O3    -165.4  -85.9   127.8   8.131    -2.181   -0.477
C4    59.4    18.9    125.8   -4.322   -0.245   -2.264
C5    48.0    108.3   8.5     -8.711   -4.691   -8.841
C6    -116.4  166.2   -38.9   3.340    -4.648   3.005
O7    -198.0  61.0    -92.2   0.897    20.668   -21.368
C8    98.9    49.1    -128.6  -1.774   1.726    -1.741
C9    42.9    -77.3   -186.6  0.892    -9.513   7.683
O10   83.3    -188.6  -115.6  -3.480   7.989    -6.530
H11   -42.0   -299.9  168.3   3.432    3.623    1.309
H12   106.5   -230.1  144.3   10.215   -2.048   -4.720
H13   157.9   -13.7   131.1   2.916    -0.594   1.242
H14   24.3    90.6    196.8   0.356    -0.578   2.720
H15   94.5    195.6   15.0    3.666    5.754    1.348
H16   -102.6  245.1   -111.0  -0.302   0.442    0.389
H17   -150.4  182.3   62.7    -1.024   2.004    -0.268
H18   -193.6  9.9     -33.2   0.269    -19.817  21.384
H19   201.2   41.8    -106.7  2.681    -1.374   -0.640
H20   87.7    122.4   -209.7  0.078    0.651    0.765
H21   -46.1   -91.5   -262.5  3.381    0.966    2.062

# CS(=O)(=O)/C=C/C=C\Oc1ccccc1

Energy above the relaxed shape: 75 zJ

atom  x (pm)  y (pm)  z (pm)  Fx (nN)  Fy (nN)  Fz (nN)
C1    27.8    232.1   -471.5  -0.801   -0.611   -0.067
S2    153.5   186.3   -355.2  -5.133   0.466    1.247
O3    269.4   172.3   -429.6  5.330    -0.640   -2.809
O4    146.2   277.5   -246.1  0.043    0.497    1.016
C5    103.7   28.5    -302.9  -0.915   -0.535   2.497
C6    56.6    9.2     -175.3  1.525    1.599    -2.615
C7    23.0    -118.1  -123.8  -0.384   -2.695   -0.320
C8    -28.2   -139.0  -1.5    0.025    -1.544   0.591
O9    -53.8   -35.1   79.1    -0.362   0.345    3.279
C10   -62.7   -60.4   221.3   2.013    -3.141   -4.085
C11   14.0    -164.1  279.5   -0.562   1.756    1.253
C12   -0.3    -182.7  418.8   -1.260   1.650    -1.752
C13   -91.6   -103.5  490.0   -0.601   1.120    -2.340
C14   -169.7  -4.0    425.9   3.819    -3.853   -2.124
C15   -154.9  12.2    287.6   -1.858   2.534    1.812
H16   27.3    157.4   -552.5  -0.107   0.472    0.556
H17   -69.9   237.9   -421.4  0.632    -0.073   -0.340
H18   55.7    328.9   -511.9  0.114    0.100    0.066
H19   117.4   -52.0   -374.1  -0.034   0.079    0.019
H20   51.2    95.8    -110.1  -0.151   -0.106   -0.121
H21   36.4    -208.4  -185.6  -0.121   0.989    0.402
H22   -52.7   -240.6  37.6    0.346    1.545    -0.629
H23   89.3    -216.9  222.2   -0.289   -0.022   0.074
H24   58.3    -255.4  469.0   0.606    -0.847   0.538
H25   -105.8  -116.9  593.2   0.040    -0.418   1.892
H26   -238.0  51.5    478.7   -2.292   1.924    1.828
H27   -213.1  88.3    235.0   0.381    -0.589   0.128